Isomers of C16H30N2O4 (computed, isolated molecules, 298.15 K, ±0.04 eV)

| isomer | enthalpy above the lowest of these (eV) |
| --- | --- |
| CN(C)C(=O)OC[C@@H]1[C@@H](O)CCCN1COC1CCCCC1 | 0.000 |
| CCC(=O)[C@@]1(CN)CO[C@@H]2CCC[C@@H](OCN)[C@H]2[C@]1(C)OC | 1.091 |